# Enthalpies of homolysis, calculated (gas phase, 298.15 K, ±0.02 eV)

## C#CC1CCCC(Cc2ccccc2)C1

| bond | radicals formed | enthalpy of homolysis (eV) |
| --- | --- | --- |
| C-C | C#CC1C[CH]CCC1 + [CH2]c1ccccc1 (benzyl radical) | 3.357 |
| C-H | C#C[C]1CCCC(Cc2ccccc2)C1 + [H] (hydrogen atom) | 3.779 |
| C-H | C#CC1CCCC([CH]c2ccccc2)C1 + [H] (hydrogen atom) | 3.829 |
| C-H | C#CC1CCC[C](Cc2ccccc2)C1 + [H] (hydrogen atom) | 4.237 |
| C-H | C#CC1C[CH]CC(Cc2ccccc2)C1 + [H] (hydrogen atom) | 4.292 |
| C-H | C#CC1CC[CH]C(Cc2ccccc2)C1 + [H] (hydrogen atom) | 4.317 |
| C-H | C#CC1[CH]CCC(Cc2ccccc2)C1 + [H] (hydrogen atom) | 4.356 |
| C-H | C#CC1[CH]C(Cc2ccccc2)CCC1 + [H] (hydrogen atom) | 4.368 |
| C-C | C#CC1CCCC([CH2])C1 + [c]1ccccc1 (phenyl radical) | 4.492 |
| C-H | C#CC1CCCC(Cc2[c]cccc2)C1 + [H] (hydrogen atom) | 4.873 |
| C-H | C#CC1CCCC(Cc2c[c]ccc2)C1 + [H] (hydrogen atom) | 4.876 |
| C-H | C#CC1CCCC(Cc2cc[c]cc2)C1 + [H] (hydrogen atom) | 4.895 |
| C-C | [C]#C + [CH]1CCCC(Cc2ccccc2)C1 | 5.400 |
| C-H | [C]#CC1CCCC(Cc2ccccc2)C1 + [H] (hydrogen atom) | 5.768 |

## C#CC1CCCC(N)C1

| bond | radicals formed | enthalpy of homolysis (eV) |
| --- | --- | --- |
| C-N | C#CC1C[CH]CCC1 + [NH2] (amino radical) | 3.752 |
| C-H | C#C[C]1CCCC(N)C1 + [H] (hydrogen atom) | 3.778 |
| C-H | C#CC1CCC[C](N)C1 + [H] (hydrogen atom) | 3.945 |
| C-H | C#CC1C[CH]CC(N)C1 + [H] (hydrogen atom) | 4.293 |
| C-H | C#CC1CC[CH]C(N)C1 + [H] (hydrogen atom) | 4.331 |
| C-H | C#CC1[CH]CCC(N)C1 + [H] (hydrogen atom) | 4.358 |
| N-H | C#CC1CCCC([NH])C1 + [H] (hydrogen atom) | 4.363 |
| C-H | C#CC1[CH]C(N)CCC1 + [H] (hydrogen atom) | 4.369 |
| C-C | [C]#C + NC1C[CH]CCC1 | 5.389 |
| C-H | [C]#CC1CCCC(N)C1 + [H] (hydrogen atom) | 5.769 |

## C#CC1CCCC(NC(C)=O)C1

| bond | radicals formed | enthalpy of homolysis (eV) |
| --- | --- | --- |
| C-H | C#C[C]1CCCC(NC(C)=O)C1 + [H] (hydrogen atom) | 3.758 |
| C-C | C#CC1CCCC(N[C]=O)C1 + [CH3] (methyl radical) | 3.822 |
| C-H | C#CC1CCC[C](NC(C)=O)C1 + [H] (hydrogen atom) | 4.128 |
| C-N | C#CC1C[CH]CCC1 + CC([NH])=O | 4.177 |
| C-N | C#CC1CCCC([NH])C1 + C[C]=O (acetyl radical) | 4.201 |
| C-H | C#CC1CCCC(NC([CH2])=O)C1 + [H] (hydrogen atom) | 4.271 |
| C-H | C#CC1C[CH]CC(NC(C)=O)C1 + [H] (hydrogen atom) | 4.301 |
| C-H | C#CC1CC[CH]C(NC(C)=O)C1 + [H] (hydrogen atom) | 4.330 |
| C-H | C#CC1[CH]CCC(NC(C)=O)C1 + [H] (hydrogen atom) | 4.344 |
| C-H | C#CC1[CH]C(NC(C)=O)CCC1 + [H] (hydrogen atom) | 4.388 |
| N-H | C#CC1CCCC([N]C(C)=O)C1 + [H] (hydrogen atom) | 4.659 |
| C-C | [C]#C + CC(=O)NC1C[CH]CCC1 | 5.393 |
| C-H | [C]#CC1CCCC(NC(C)=O)C1 + [H] (hydrogen atom) | 5.766 |

## C#CC1CCCC(O)C1

| bond | radicals formed | enthalpy of homolysis (eV) |
| --- | --- | --- |
| C-H | C#C[C]1CCCC(O)C1 + [H] (hydrogen atom) | 3.770 |
| C-H | C#CC1CCC[C](O)C1 + [H] (hydrogen atom) | 4.078 |
| C-O | C#CC1C[CH]CCC1 + [OH] (hydroxyl radical) | 4.145 |
| C-H | C#CC1C[CH]CC(O)C1 + [H] (hydrogen atom) | 4.293 |
| C-H | C#CC1CC[CH]C(O)C1 + [H] (hydrogen atom) | 4.336 |
| C-H | C#CC1[CH]CCC(O)C1 + [H] (hydrogen atom) | 4.349 |
| C-H | C#CC1[CH]C(O)CCC1 + [H] (hydrogen atom) | 4.383 |
| O-H | C#CC1CCCC([O])C1 + [H] (hydrogen atom) | 4.598 |
| C-C | [C]#C + OC1C[CH]CCC1 | 5.379 |
| C-H | [C]#CC1CCCC(O)C1 + [H] (hydrogen atom) | 5.769 |

## C#CC1CCCC(OC)C1

| bond | radicals formed | enthalpy of homolysis (eV) |
| --- | --- | --- |
| C-O | C#CC1CCCC([O])C1 + [CH3] (methyl radical) | 3.645 |
| C-O | C#CC1C[CH]CCC1 + C[O] (methoxy radical) | 3.751 |
| C-H | C#C[C]1CCCC(OC)C1 + [H] (hydrogen atom) | 3.778 |
| C-H | C#CC1CCC[C](OC)C1 + [H] (hydrogen atom) | 4.130 |
| C-H | C#CC1CCCC(O[CH2])C1 + [H] (hydrogen atom) | 4.133 |
| C-H | C#CC1C[CH]CC(OC)C1 + [H] (hydrogen atom) | 4.301 |
| C-H | C#CC1CC[CH]C(OC)C1 + [H] (hydrogen atom) | 4.320 |
| C-H | C#CC1[CH]CCC(OC)C1 + [H] (hydrogen atom) | 4.338 |
| C-H | C#CC1[CH]C(OC)CCC1 + [H] (hydrogen atom) | 4.349 |
| C-C | [C]#C + COC1C[CH]CCC1 | 5.392 |
| C-H | [C]#CC1CCCC(OC)C1 + [H] (hydrogen atom) | 5.766 |

## C#CC1CCCC(OP(=O)(OC)OC)C1

| bond | radicals formed | enthalpy of homolysis (eV) |
| --- | --- | --- |
| C-H | C#C[C]1CCCC(OP(=O)(OC)OC)C1 + [H] (hydrogen atom) | 3.810 |
| C-O | C#CC1CCCC(OP([O])(=O)OC)C1 + [CH3] (methyl radical) | 3.989 |
| C-O | C#CC1C[CH]CCC1 + COP([O])(=O)OC | 4.112 |
| C-H | C#CC1CCC[C](OP(=O)(OC)OC)C1 + [H] (hydrogen atom) | 4.280 |
| C-H | C#CC1C[CH]CC(OP(=O)(OC)OC)C1 + [H] (hydrogen atom) | 4.316 |
| C-H | C#CC1[CH]CCC(OP(=O)(OC)OC)C1 + [H] (hydrogen atom) | 4.341 |
| C-H | C#CC1CCCC(OP(=O)(O[CH2])OC)C1 + [H] (hydrogen atom) | 4.354 |
| C-H | C#CC1CC[CH]C(OP(=O)(OC)OC)C1 + [H] (hydrogen atom) | 4.367 |
| C-H | C#CC1[CH]C(OP(=O)(OC)OC)CCC1 + [H] (hydrogen atom) | 4.371 |
| O-P | C#CC1CCCC(O[P](=O)OC)C1 + C[O] (methoxy radical) | 4.907 |
| O-P | C#CC1CCCC([O])C1 + CO[P](=O)OC | 4.998 |
| C-C | [C]#C + COP(=O)(OC)OC1C[CH]CCC1 | 5.399 |
| C-H | [C]#CC1CCCC(OP(=O)(OC)OC)C1 + [H] (hydrogen atom) | 5.769 |

## C#CC1CCCC(P(=O)(OC)OC)C1

| bond | radicals formed | enthalpy of homolysis (eV) |
| --- | --- | --- |
| C-H | C#C[C]1CCCC(P(=O)(OC)OC)C1 + [H] (hydrogen atom) | 3.790 |
| C-O | C#CC1CCCC(P([O])(=O)OC)C1 + [CH3] (methyl radical) | 3.879 |
| C-P | C#CC1C[CH]CCC1 + CO[P](=O)OC | 3.916 |
| C-H | C#CC1CCC[C](P(=O)(OC)OC)C1 + [H] (hydrogen atom) | 4.135 |
| C-H | C#CC1C[CH]CC(P(=O)(OC)OC)C1 + [H] (hydrogen atom) | 4.305 |
| C-H | C#CC1CC[CH]C(P(=O)(OC)OC)C1 + [H] (hydrogen atom) | 4.313 |
| C-H | C#CC1CCCC(P(=O)(O[CH2])OC)C1 + [H] (hydrogen atom) | 4.354 |
| C-H | C#CC1[CH]CCC(P(=O)(OC)OC)C1 + [H] (hydrogen atom) | 4.358 |
| C-H | C#CC1[CH]C(P(=O)(OC)OC)CCC1 + [H] (hydrogen atom) | 4.389 |
| O-P | C#CC1CCCC([P](=O)OC)C1 + C[O] (methoxy radical) | 4.732 |
| C-C | [C]#C + COP(=O)(OC)C1C[CH]CCC1 | 5.398 |
| C-H | [C]#CC1CCCC(P(=O)(OC)OC)C1 + [H] (hydrogen atom) | 5.763 |

## C#CC1CCCC(P(C)(C)=O)C1

| bond | radicals formed | enthalpy of homolysis (eV) |
| --- | --- | --- |
| C-P | C#CC1C[CH]CCC1 + C[P](C)=O | 3.626 |
| C-P | C#CC1CCCC([P](C)=O)C1 + [CH3] (methyl radical) | 3.738 |
| C-H | C#C[C]1CCCC(P(C)(C)=O)C1 + [H] (hydrogen atom) | 3.794 |
| C-H | C#CC1CCC[C](P(C)(C)=O)C1 + [H] (hydrogen atom) | 4.145 |
| C-H | C#CC1C[CH]CC(P(C)(C)=O)C1 + [H] (hydrogen atom) | 4.312 |
| C-H | C#CC1CC[CH]C(P(C)(C)=O)C1 + [H] (hydrogen atom) | 4.322 |
| C-H | C#CC1[CH]CCC(P(C)(C)=O)C1 + [H] (hydrogen atom) | 4.364 |
| C-H | C#CC1[CH]C(P(C)(C)=O)CCC1 + [H] (hydrogen atom) | 4.372 |
| C-H | C#CC1CCCC(P([CH2])(C)=O)C1 + [H] (hydrogen atom) | 4.477 |
| C-C | [C]#C + CP(C)(=O)C1C[CH]CCC1 | 5.409 |
| C-H | [C]#CC1CCCC(P(C)(C)=O)C1 + [H] (hydrogen atom) | 5.755 |